Electron affinities of radicals (computed, isolated molecules, 298.15 K, machine-learned potential, ±1.8 kJ/mol):

| radical | anion | electron affinity (kJ/mol) |
| --- | --- | --- |
| O=C[CH]C(=O)Oc1ccccc1 | O=C[CH-]C(=O)Oc1ccccc1 | 303 |
| O=C[CH]C(=O)F | O=C[CH-]C(=O)F | 324 |
| O=C[CH]C(=O)Cl | O=C[CH-]C(=O)Cl | 362 |
| O=C[CH]C(=O)[N+](=O)[O-] | O=C[CH-]C(=O)[N+](=O)[O-] | 397 |